Calculated positions (Å), relaxed molecules. Atoms in the order of the SMILES, hydrogens last

O=C(Cc1ccc(F)cc1)Oc1ccccc1

atom x y z
O1 -0.46 1.40 1.70
C2 0.44 0.74 1.26
C3 1.75 1.27 0.73
C4 1.68 1.40 -0.77
C5 0.95 2.44 -1.34
C6 0.85 2.56 -2.72
C7 1.48 1.62 -3.52
F8 1.38 1.73 -4.85
C9 2.20 0.56 -2.98
C10 2.29 0.46 -1.60
O11 0.39 -0.61 1.11
C12 -0.81 -1.24 1.43
C13 -1.55 -1.80 0.40
C14 -2.72 -2.49 0.70
C15 -3.13 -2.62 2.02
C16 -2.38 -2.05 3.04
C17 -1.21 -1.36 2.75
H18 2.55 0.58 1.01
H19 1.92 2.23 1.20
H20 0.46 3.17 -0.71
H21 0.30 3.36 -3.19
H22 2.67 -0.15 -3.64
H23 2.84 -0.36 -1.16
H24 -1.20 -1.69 -0.62
H25 -3.30 -2.93 -0.10
H26 -4.04 -3.16 2.25
H27 -2.71 -2.14 4.07
H28 -0.62 -0.90 3.53

Double bond: O1=C2
Aromatic bonds: C4:C5, C4:C10, C5:C6, C6:C7, C7:C9, C9:C10, C12:C13, C12:C17, C13:C14, C14:C15, C15:C16, C16:C17

Angles: O1–C2–C3 126°, O1–C2–O11 124°, C3–C2–O11 110°, C2–C3–C4 110°, C3–C4–C5 120°, C3–C4–C10 121°, C5–C4–C10 119°, C4–C5–C6 121°, C5–C6–C7 119°, C6–C7–F8 119°, C6–C7–C9 122°, F8–C7–C9 119°, C7–C9–C10 118°, C4–C10–C9 121°, C2–O11–C12 117°, O11–C12–C13 118°, O11–C12–C17 120°, C13–C12–C17 121°, C12–C13–C14 119°, C13–C14–C15 120°, C14–C15–C16 120°, C15–C16–C17 120°, C12–C17–C16 119°

C#CCCSSC

atom x y z
C1 3.13 1.37 -1.17
C2 2.27 1.13 -0.36
C3 1.19 0.86 0.58
C4 -0.17 0.98 -0.09
S5 -1.55 0.64 1.03
S6 -1.34 -1.34 1.43
C7 -2.22 -2.11 0.05
H8 3.90 1.58 -1.87
H9 1.30 -0.15 0.98
H10 1.24 1.55 1.43
H11 -0.34 2.00 -0.44
H12 -0.24 0.32 -0.96
H13 -2.19 -3.18 0.23
H14 -3.25 -1.76 0.03
H15 -1.72 -1.89 -0.89

Triple bond: C1#C2

Angles: C1–C2–C3 178°, C2–C3–C4 111°, C3–C4–S5 113°, C4–S5–S6 103°, S5–S6–C7 102°